# Calculated geometry (isolated molecules, Å, at the energy minimum)

38
C15H16N4O3
O 4.286 -0.394 -0.917
C 1.306 1.530 -0.162
C 2.387 2.394 0.411
C -2.203 0.558 0.754
H 4.401 -2.953 -0.652
N -3.468 -0.254 2.605
N -3.223 0.607 -0.062
C 2.687 0.959 0.105
H 6.586 -2.218 -2.451
H -5.454 0.591 -1.410
H -1.080 1.202 -0.791
O 3.478 1.332 -2.112
H -1.447 0.101 2.747
H -5.875 -0.937 3.300
H 4.552 -3.427 -2.199
C -2.317 0.122 2.112
H 2.293 2.648 1.455
C 3.506 0.679 -1.097
C 5.887 -1.984 -1.647
C -5.571 0.254 -0.390
C -5.813 -0.610 2.272
O 0.460 0.839 1.944
C -6.911 -0.570 1.451
N -0.993 0.954 0.182
H -7.878 -0.872 1.826
H -7.663 -0.108 -0.521
C -4.428 0.221 0.440
H 6.483 -1.767 -0.760
C 0.239 1.075 0.772
C 5.121 -0.739 -2.038
C -4.551 -0.213 1.778
H 5.785 0.097 -2.256
H 4.487 -0.912 -2.908
H 1.058 1.682 -1.202
C -6.787 -0.135 0.112
H 2.769 0.276 0.936
N 5.076 -3.160 -1.376
H 2.814 3.129 -0.253
SMILES: NCCOC(=O)[C@H]1C[C@@H]1C(=O)Nc1cnc2ccccc2n1

29
C9H11N7O2
N -4.245 -3.054 -1.353
H -3.694 -2.991 -3.359
C -0.232 -1.373 0.746
C -3.216 -3.077 -2.383
N 0.640 -0.564 1.388
H -1.547 -1.838 -2.994
C 1.175 0.689 1.009
C 2.036 1.353 1.782
N 3.443 3.241 2.236
C 2.585 2.642 1.406
H 3.288 5.417 -0.178
H -2.868 -0.961 -2.185
H 2.353 0.944 2.731
C 2.358 3.428 0.250
O -0.586 -0.112 -1.237
N 3.759 4.388 1.621
H -4.909 -3.801 -1.501
N -0.452 -2.439 1.488
C -2.305 -1.892 -2.215
H -3.822 -3.213 -0.447
C 3.135 4.545 0.431
H 0.812 1.026 0.054
O -1.647 -2.072 -0.940
H 1.722 3.212 -0.590
H -2.609 -3.989 -2.389
H 4.400 5.017 2.067
C -0.829 -1.098 -0.583
N 0.300 -2.271 2.596
N 0.956 -1.157 2.550
SMILES: NCCOC(=O)c1nnnn1/C=C/c1cc[nH]n1

29
C9H11N7O2
C -0.667 -0.379 3.806
H 0.415 -2.435 -4.624
C -1.076 -2.377 -3.227
H -1.950 -0.566 -2.400
H -2.227 0.524 4.921
N -1.385 1.730 3.535
C -0.392 1.494 2.670
C 1.379 0.393 -0.389
C 0.096 0.170 2.805
H -0.572 3.502 1.940
N 0.148 -2.928 -3.782
C 0.846 2.563 0.772
N 3.142 -0.049 0.710
O -0.330 1.395 -1.676
H -0.732 -0.275 -3.654
N 1.614 1.399 0.472
H 1.020 3.407 0.126
H -0.658 -1.356 4.255
C 0.257 0.393 -1.357
H -1.878 -2.486 -3.958
C -0.031 2.580 1.775
H 0.898 -0.317 2.282
H -1.355 -2.971 -2.357
O 0.018 -0.829 -1.811
N 2.731 1.093 1.158
N 2.318 -0.519 -0.255
H 0.907 -2.819 -3.121
C -1.009 -0.921 -2.820
N -1.528 0.583 4.205
SMILES: NCCOC(=O)c1nnnn1/C=C\c1cc[nH]n1

41
C15H18N2O5S
H 0.891 1.687 2.194
C 0.745 2.569 1.594
H 0.174 3.513 -1.610
H -2.020 -3.431 1.152
H 0.332 1.262 -1.464
H 0.245 5.737 -0.569
C -2.463 -1.369 0.767
C 0.480 -0.025 0.063
S 0.576 6.604 2.111
C 1.877 -1.449 -1.430
O 1.545 -4.500 1.177
H -1.626 -1.063 1.393
O -0.247 0.173 -2.870
C 0.764 3.831 2.179
H 0.127 -2.466 0.725
C 0.524 2.448 0.222
C 0.585 4.981 1.416
C 0.431 -1.153 -0.978
C 0.023 -2.516 -0.359
C 1.956 -4.105 0.116
C -2.260 -2.798 0.292
H 2.213 -0.803 -2.238
H -3.359 -1.364 1.397
C 0.338 3.601 -0.544
H 0.922 3.909 3.246
H 2.554 -1.354 -0.574
O -1.272 -2.947 -0.715
H -3.172 -3.177 -0.168
C -0.389 -0.845 -2.224
H 3.021 -4.182 -0.168
H 1.161 6.277 3.267
H -1.072 -1.632 -2.553
H -2.638 0.499 -0.049
C 1.059 -3.493 -0.947
N 0.485 1.222 -0.462
H -3.331 -0.662 -0.952
C 0.375 4.855 0.043
N -2.528 -0.454 -0.371
O 0.594 -0.283 1.250
H 0.546 -4.308 -1.460
O 1.836 -2.785 -1.898
SMILES: NCCO[C@H]1[C@H](C=O)OC[C@]1(C=O)C(=O)Nc1ccc(S)cc1